Geometry (computed, isolated molecules, Å, at the energy minimum):

**C[C@@]1(B(O)O)CO[C@@H](Cc2ncco2)N[C@@H]1/C=N\c1c[nH]nn1, C12H17BN6O4**

Rotational constants (GHz): 0.422, 0.160, 0.138

40
C12H17BN6O4
N 0.894 0.756 3.468
B -1.879 1.733 1.353
H 0.449 2.469 0.121
N 1.796 -0.501 -2.925
C -0.125 -0.164 0.737
H 1.187 0.142 -6.096
H -0.909 2.741 -0.976
H -0.791 -2.601 -3.078
C 0.788 -1.230 -3.286
C 1.300 -0.136 -5.066
H 0.632 -2.975 -2.088
N 2.470 -0.036 4.630
H -2.702 1.045 -1.221
C 2.134 0.217 -4.068
H 0.750 0.319 1.164
O -3.143 2.149 1.027
H 1.977 -2.119 4.592
C 1.739 -1.118 4.289
N -0.351 -1.293 2.977
C -0.008 -2.174 -2.456
N 0.367 -1.047 -0.333
H 3.305 0.010 5.186
C 0.725 -0.596 3.522
O 0.427 -1.067 -4.578
C -0.260 1.976 -0.546
C -0.739 -1.063 1.782
C -2.087 0.285 -0.747
O -1.427 -0.415 -1.795
N 1.955 1.094 4.149
O -1.386 2.099 2.556
H -0.513 1.748 2.810
H -1.316 -2.172 -0.756
H -3.520 2.673 1.738
H -1.600 -1.647 1.466
H -2.757 -0.406 -0.221
C -0.644 -1.471 -1.267
C -1.093 0.931 0.221
H 1.116 -0.588 -0.841
H 0.295 1.513 -1.362
H 2.946 0.920 -4.079

**C/C(=C/Cc1ccccc1)OC(F)(F)F, C11H11F3O**

Rotational constants (GHz): 1.247, 0.296, 0.272

26
C11H11F3O
H -2.271 -2.461 -1.375
H -3.291 -1.668 -0.174
C 1.520 0.352 -0.094
H 4.067 -0.243 2.771
F -3.238 2.428 0.243
C 2.872 0.174 -0.373
C -1.799 -0.423 -1.087
C 1.096 0.309 1.236
C 2.008 0.100 2.262
C 0.515 0.575 -1.201
C 3.358 -0.077 1.973
C -2.788 -1.537 -1.131
H -0.109 -1.535 -1.446
C 3.788 -0.040 0.653
O -2.318 0.878 -0.938
H -0.001 1.523 -1.053
H 1.045 0.639 -2.153
H -3.552 -1.346 -1.884
C -3.134 1.119 0.100
C -0.486 -0.537 -1.262
F -4.365 0.630 -0.080
H 0.046 0.439 1.463
H 1.665 0.073 3.287
H 4.835 -0.176 0.420
F -2.674 0.600 1.242
H 3.212 0.205 -1.400

**O/N=C/c1occc1C(F)F, C6H5F2NO2**

Rotational constants (GHz): 1.324, 0.912, 0.590

16
C6H5F2NO2
H -1.907 -1.615 -0.938
O -0.455 -2.347 -2.649
C 0.338 0.640 0.513
H 1.510 0.549 -1.296
O -1.653 -0.143 1.146
C -0.044 1.294 1.724
H -1.930 0.960 2.871
C -0.673 -0.224 0.206
C 1.588 0.855 -0.257
C -1.253 0.782 2.058
H 0.328 -2.522 -3.176
F 1.931 2.172 -0.210
F 2.621 0.170 0.307
H 0.509 2.049 2.252
N 0.011 -1.453 -1.689
C -0.921 -1.166 -0.862